**Computed reaction enthalpies from bond strengths (gas phase, 298.15 K, bond dissociation enthalpies in kcal/mol, machine-learned potential, ±0.6 kcal/mol)**

O=CCCC(=O)c1ccc([N+](=O)[O-])cc1 + CCl -> Cc1ccc([N+](=O)[O-])cc1 + O=CCCC(=O)Cl: ΔH -7.1 kcal/mol
  broken: C-C in O=CCCC(=O)c1ccc([N+](=O)[O-])cc1 98.5, C-Cl in CCl 83.6
  formed: C-C in Cc1ccc([N+](=O)[O-])cc1 104.4, C-Cl in O=CCCC(=O)Cl 84.8

O=CCCC(=O)c1ccccc1 + ClCl -> O=CCC(Cl)C(=O)c1ccccc1 + Cl: ΔH -26.7 kcal/mol
  broken: C-H in O=CCCC(=O)c1ccccc1 93.1, Cl-Cl in ClCl 57.8
  formed: C-Cl in O=CCC(Cl)C(=O)c1ccccc1 74.6, H-Cl in Cl 103.0

O=CCCC(=O)c1ccco1 + F -> O=CCCC(=O)F + c1ccoc1: ΔH 2.4 kcal/mol
  broken: C-C in O=CCCC(=O)c1ccco1 108.0, F-H in F 136.3
  formed: C-F in O=CCCC(=O)F 122.0, C-H in c1ccoc1 119.9

O=CCCC(=O)c1cccs1 + OO -> O=CCCO + O=C(O)c1cccs1: ΔH -68.3 kcal/mol
  broken: C-C in O=CCCC(=O)c1cccs1 85.3, O-O in OO 50.1
  formed: C-O in O=CCCO 95.7, C-O in O=C(O)c1cccs1 108.0

C#CC(=O)CC(=O)CC(=O)O + C -> C#CC(=O)CC + O=CCC(=O)O: ΔH 8.1 kcal/mol
  broken: C-C in C#CC(=O)CC(=O)CC(=O)O 78.0, C-H in C 104.7
  formed: C-C in C#CC(=O)CC 84.4, C-H in O=CCC(=O)O 90.2